Bond dissociation enthalpies, computed (gas phase, 298.15 K, some bonds left out, from a machine-learned potential, ±0.02 eV)

CON1CCC(NC(C)=O)CC1=O:

bond: radicals formed | bond dissociation enthalpy (eV)
- C-O: methyl radical, [CH3] + CC(=O)NC1CCN([O])C(=O)C1 | 2.593
- N-O: methoxy radical, C[O] + CC(=O)NC1CC[N]C(=O)C1 | 2.592
- C-N: CON1CC[CH]CC1=O + CC([NH])=O | 4.184
- C-N: CON1CCC([NH])CC1=O + acetyl radical, C[C]=O | 4.219
- C-C: CON1CCC(N[C]=O)CC1=O + methyl radical, [CH3] | 3.855
- C-H: [CH2]ON1CCC(NC(C)=O)CC1=O + hydrogen atom, [H] | 4.287
- C-H: CON1[CH]CC(NC(C)=O)CC1=O + hydrogen atom, [H] | 4.011
- C-H: CON1C[CH]C(NC(C)=O)CC1=O + hydrogen atom, [H] | 4.405
- C-H: CON1CC[C](NC(C)=O)CC1=O + hydrogen atom, [H] | 4.164
- N-H: CON1CCC([N]C(C)=O)CC1=O + hydrogen atom, [H] | 4.693
- C-H: [CH2]C(=O)NC1CCN(OC)C(=O)C1 + hydrogen atom, [H] | 4.267
- C-H: CON1CCC(NC(C)=O)[CH]C1=O + hydrogen atom, [H] | 4.195

CC(CCC(C)(C)C)OO:

- C-C: [CH2]C(C)OO + [CH2]C(C)(C)C | 3.889
- C-C: [CH2]CC(C)OO + tert-butyl radical, C[C](C)C | 3.720
- C-C: C[C](C)CCC(C)OO + methyl radical, [CH3] | 3.749
- C-O: C[CH]CCC(C)(C)C + [O]O | 3.098
- O-O: CC([O])CCC(C)(C)C + hydroxyl radical, [OH] | 1.949
- C-H: [CH2]C(CCC(C)(C)C)OO + hydrogen atom, [H] | 4.447
- C-H: CC([CH]CC(C)(C)C)OO + hydrogen atom, [H] | 4.271
- C-H: CC(C[CH]C(C)(C)C)OO + hydrogen atom, [H] | 4.298
- C-H: [CH2]C(C)(C)CCC(C)OO + hydrogen atom, [H] | 4.440
- O-H: CC(CCC(C)(C)C)O[O] + hydrogen atom, [H] | 3.660

N#CC[SiH2]C1CO1:

- C-C: [C]#N + [CH2][SiH2]C1CO1 | 5.211
- C-Si: [CH2]C#N + [SiH2]C1CO1 | 3.619
- C-Si: N#CC[SiH2] + [CH]1CO1 | 3.958
- C-H: N#C[CH][SiH2]C1CO1 + hydrogen atom, [H] | 4.064
- Si-H: N#CC[SiH]C1CO1 + hydrogen atom, [H] | 4.047
- C-H: N#CC[SiH2][C]1CO1 + hydrogen atom, [H] | 4.183
- C-H: N#CC[SiH2]C1[CH]O1 + hydrogen atom, [H] | 4.500

C1CCC2CSCC2C1:

- C-H: [CH]1CCC2CSCC2C1 + hydrogen atom, [H] | 4.295
- C-H: [CH]1CCCC2CSCC12 + hydrogen atom, [H] | 4.321
- C-H: C1CCC2CSC[C]2C1 + hydrogen atom, [H] | 4.205
- C-H: [CH]1SCC2CCCCC12 + hydrogen atom, [H] | 3.993

COC(=O)CN=C(CS)OC:

- C-O: methyl radical, [CH3] + COC(CS)=NCC([O])=O | 3.823
- C-O: methoxy radical, C[O] + COC(CS)=NC[C]=O | 4.333
- C-C: CO[C]=O + [CH2]N=C(CS)OC | 3.561
- C-N: [CH2]C(=O)OC + COC(=[N])CS | 3.298
- C-C: CO[C]=NCC(=O)OC + [CH2]S | 3.829
- C-S: [CH2]C(=NCC(=O)OC)OC + sulfanyl radical, [SH] | 2.956
- C-O: COC(=O)CN=[C]CS + methoxy radical, C[O] | 4.253
- C-O: COC(=O)CN=C([O])CS + methyl radical, [CH3] | 3.178
- C-H: [CH2]OC(=O)CN=C(CS)OC + hydrogen atom, [H] | 4.318
- C-H: COC(=O)[CH]N=C(CS)OC + hydrogen atom, [H] | 3.685
- C-H: COC(=O)CN=C([CH]S)OC + hydrogen atom, [H] | 3.741
- S-H: COC(=O)CN=C(C[S])OC + hydrogen atom, [H] | 3.796
- C-H: [CH2]OC(CS)=NCC(=O)OC + hydrogen atom, [H] | 4.308

NCc1nc(Cl)co1:

- C-N: amino radical, [NH2] + [CH2]c1nc(Cl)co1 | 3.175
- C-C: [CH2]N + Clc1co[c]n1 | 4.599
- C-Cl: NCc1n[c]co1 + chlorine atom, [Cl] | 4.348
- N-H: [NH]Cc1nc(Cl)co1 + hydrogen atom, [H] | 4.391
- C-H: N[CH]c1nc(Cl)co1 + hydrogen atom, [H] | 3.404
- C-H: NCc1nc(Cl)[c]o1 + hydrogen atom, [H] | 5.323

CS(=O)(=O)CC(N)CC=O:

- C-S: methyl radical, [CH3] + NC(CC=O)C[S](=O)=O | 3.117
- C-S: C[S](=O)=O + [CH2]C(N)CC=O | 3.167
- C-C: [CH2]S(C)(=O)=O + N[CH]CC=O | 3.742
- C-N: CS(=O)(=O)C[CH]CC=O + amino radical, [NH2] | 3.731
- C-C: CS(=O)(=O)C[CH]N + [CH2]C=O | 3.178
- C-C: [CH2]C(N)CS(C)(=O)=O + formyl radical, [CH]=O | 3.717
- C-H: [CH2]S(=O)(=O)CC(N)CC=O + hydrogen atom, [H] | 4.505
- C-H: CS(=O)(=O)[CH]C(N)CC=O + hydrogen atom, [H] | 4.384
- C-H: CS(=O)(=O)C[C](N)CC=O + hydrogen atom, [H] | 3.840
- N-H: CS(=O)(=O)CC([NH])CC=O + hydrogen atom, [H] | 4.390
- C-H: CS(=O)(=O)CC(N)[CH]C=O + hydrogen atom, [H] | 3.985
- C-H: CS(=O)(=O)CC(N)C[C]=O + hydrogen atom, [H] | 3.921